Computed positions (Å), relaxed positions (Å), forces (eV/Å, ±0.009) and work on the way back, half of force times distance (eV), distorted molecules. Atoms in the order of the SMILES, hydrogens last

O=C(O)CCC(=O)/C=C/C(F)F

Positions:
O1 -1.459 0.331 -2.441
C2 -2.241 0.627 -1.791
O3 -3.541 0.405 -2.062
C4 -2.060 1.365 -0.493
C5 -0.617 1.331 -0.042
C6 -0.178 -0.058 0.355
O7 -0.962 -0.980 0.442
C8 1.272 -0.227 0.653
C9 1.744 -1.401 1.065
C10 3.182 -1.648 1.371
F11 3.298 -2.146 2.632
F12 3.904 -0.503 1.322
H13 -3.566 -0.056 -2.910
H14 -2.720 0.920 0.248
H15 -2.396 2.391 -0.653
H16 -0.463 1.985 0.821
H17 0.048 1.689 -0.829
H18 1.928 0.624 0.530
H19 1.076 -2.246 1.180
H20 3.645 -2.364 0.692

Relaxed positions:
O1 -1.353 0.291 -2.530
C2 -2.241 0.627 -1.791
O3 -3.541 0.405 -2.062
C4 -2.060 1.365 -0.493
C5 -0.617 1.331 -0.042
C6 -0.178 -0.058 0.355
O7 -0.962 -0.980 0.442
C8 1.272 -0.227 0.653
C9 1.744 -1.401 1.065
C10 3.182 -1.648 1.371
F11 3.298 -2.146 2.632
F12 3.904 -0.503 1.322
H13 -3.566 -0.056 -2.910
H14 -2.720 0.920 0.248
H15 -2.396 2.391 -0.653
H16 -0.463 1.985 0.821
H17 0.048 1.689 -0.829
H18 1.928 0.624 0.530
H19 1.076 -2.246 1.180
H20 3.645 -2.364 0.692

Forces:
O1 14.481 -5.377 -11.796
C2 -12.577 5.081 11.076
O3 -1.499 -0.034 0.089
C4 -0.404 0.286 0.474
C5 -0.064 -0.032 -0.033
C6 -0.013 0.006 0.024
O7 0.029 0.005 -0.022
C8 0.009 0.013 0.002
C9 0.020 -0.025 0.000
C10 -0.002 -0.034 -0.007
F11 -0.004 -0.001 0.004
F12 0.009 0.020 -0.002
H13 -0.038 0.041 0.080
H14 0.014 0.049 0.060
H15 0.012 -0.018 0.052
H16 0.016 -0.004 -0.019
H17 0.027 0.011 0.006
H18 -0.007 -0.006 0.000
H19 0.001 0.007 0.002
H20 -0.011 0.014 0.008

Work:
O1 1.400
C2 0.000
O3 0.000
C4 0.000
C5 0.000
C6 0.000
O7 0.000
C8 0.000
C9 0.000
C10 0.000
F11 0.000
F12 0.000
H13 0.000
H14 0.000
H15 0.000
H16 0.000
H17 0.000
H18 0.000
H19 0.000
H20 0.000

Sum of the work: 1.400 eV. Energy above the relaxed shape: 1.186 eV

[SiH3][C@@H]1C[C@@H]1/C=C/CCl

Positions:
Si1 1.616 -0.293 -1.977
C2 0.009 -0.601 -1.750
C3 -1.260 0.335 -1.863
C4 -0.845 -0.648 -0.506
C5 -0.286 0.134 0.608
C6 -0.755 -0.201 2.048
C7 -0.013 0.486 2.959
Cl8 1.375 -0.427 3.943
H9 2.627 -0.993 -1.206
H10 1.692 1.301 -1.553
H11 2.142 -0.033 -3.607
H12 -0.187 -1.886 -2.244
H13 -1.079 1.309 -1.833
H14 -2.043 -0.155 -2.410
H15 -1.585 -1.265 -0.432
H16 0.150 1.054 0.380
H17 -1.076 -1.115 2.176
H18 -0.722 0.724 3.713
H19 0.516 1.498 2.806

Relaxed positions:
Si1 1.680 -0.096 -1.952
C2 -0.056 -0.718 -1.776
C3 -1.232 0.230 -1.780
C4 -0.900 -0.517 -0.521
C5 -0.363 0.205 0.643
C6 -0.570 -0.162 1.910
C7 -0.027 0.596 3.066
Cl8 1.156 -0.401 3.986
H9 2.638 -0.956 -1.229
H10 1.778 1.281 -1.426
H11 2.049 -0.076 -3.382
H12 -0.247 -1.667 -2.265
H13 -1.020 1.290 -1.788
H14 -2.120 -0.059 -2.321
H15 -1.550 -1.346 -0.274
H16 0.233 1.090 0.443
H17 -1.149 -1.049 2.136
H18 -0.798 0.864 3.783
H19 0.499 1.492 2.746

Forces:
Si1 6.211 5.353 -2.724
C2 -7.703 -5.844 -1.064
C3 1.815 -7.016 1.455
C4 4.162 7.282 -2.060
C5 -4.612 -3.568 4.729
C6 4.505 3.832 -10.179
C7 2.489 3.718 4.839
Cl8 -1.029 0.243 -0.836
H9 0.065 -0.506 0.138
H10 0.217 -1.817 -0.252
H11 -0.961 -0.899 2.395
H12 0.427 3.812 0.789
H13 0.530 3.922 0.182
H14 -0.291 0.511 -0.117
H15 -3.669 -4.118 0.884
H16 1.058 1.147 -0.026
H17 -2.147 -4.420 0.984
H18 -0.139 0.249 1.695
H19 -0.928 -1.880 -0.832

Work:
Si1 0.692
C2 0.606
C3 0.454
C4 0.378
C5 0.134
C6 1.194
C7 0.446
Cl8 0.098
H9 -0.011
H10 0.011
H11 0.333
H12 0.396
H13 -0.018
H14 0.031
H15 0.172
H16 0.064
H17 -0.087
H18 0.082
H19 0.038

Sum of the work: 5.015 eV. Energy above the relaxed shape: 5.736 eV

C#CCCC(=N)NC(C)=O

Positions:
C1 1.611 -1.434 1.802
C2 1.906 -0.399 1.272
C3 2.323 0.576 0.048
C4 1.673 0.426 -1.257
C5 0.371 0.673 -0.919
N6 -0.249 1.690 -1.809
N7 -0.748 -0.200 -0.281
C8 -1.955 -0.047 -0.039
C9 -2.452 -0.785 0.805
O10 -2.686 0.820 -0.871
H11 1.372 -2.061 2.486
H12 2.006 1.645 0.538
H13 3.261 0.487 0.021
H14 1.739 -0.492 -1.424
H15 2.167 1.373 -2.151
H16 -1.369 1.870 -1.779
H17 -0.362 -0.873 0.309
H18 -1.705 -1.230 1.565
H19 -2.827 -1.631 0.267
H20 -3.403 -0.456 1.198

Relaxed positions:
C1 1.612 -1.332 1.931
C2 1.913 -0.446 1.169
C3 2.260 0.600 0.207
C4 1.589 0.427 -1.165
C5 0.126 0.785 -1.191
N6 -0.284 1.738 -1.922
N7 -0.667 -0.023 -0.355
C8 -2.025 0.078 -0.169
C9 -2.594 -0.917 0.811
O10 -2.723 0.880 -0.759
H11 1.376 -2.105 2.621
H12 2.002 1.576 0.622
H13 3.340 0.588 0.071
H14 1.724 -0.602 -1.503
H15 2.068 1.088 -1.882
H16 -1.292 1.842 -1.828
H17 -0.178 -0.683 0.227
H18 -1.860 -1.242 1.547
H19 -2.943 -1.788 0.259
H20 -3.444 -0.464 1.310

Forces:
C1 0.968 2.924 -2.421
C2 0.797 1.946 -4.391
C3 -6.012 2.886 6.240
C4 3.160 7.234 0.334
C5 -13.598 5.932 -5.896
N6 0.893 -2.318 3.215
N7 10.275 0.604 -1.984
C8 -1.899 14.540 -14.254
C9 -6.456 -10.069 11.469
O10 2.269 -3.478 4.087
H11 -1.395 -3.999 3.875
H12 1.200 -2.250 -1.413
H13 7.607 -0.364 -0.162
H14 1.283 -7.791 -2.970
H15 -1.888 -3.394 2.866
H16 3.109 -1.567 0.937
H17 1.251 -1.058 0.951
H18 -1.550 0.869 -0.763
H19 -0.178 -1.114 -0.394
H20 0.164 0.471 0.676

Work:
C1 -0.007
C2 0.183
C3 0.720
C4 -0.114
C5 2.800
N6 -0.253
N7 0.543
C8 1.902
C9 1.157
O10 0.083
H11 0.347
H12 0.016
H13 0.278
H14 0.536
H15 0.963
H16 0.119
H17 -0.024
H18 0.122
H19 0.099
H20 0.033

Sum of the work: 9.502 eV. Energy above the relaxed shape: 9.654 eV

COC(=O)/C(C)=C/C(=O)O

Positions:
C1 -0.197 -1.387 -2.871
O2 -0.293 -0.471 -1.711
C3 -0.065 -1.171 -0.625
O4 -0.205 -2.394 -0.513
C5 0.084 -0.240 0.612
C6 0.212 -0.906 1.790
C7 0.079 1.126 0.295
C8 0.124 2.224 1.524
O9 0.395 1.999 2.507
O10 0.017 3.464 1.021
H11 -1.393 -1.751 -2.814
H12 -0.319 -0.646 -3.760
H13 0.515 -2.247 -2.900
H14 1.106 -1.549 1.940
H15 0.247 -0.142 2.695
H16 -0.772 -1.577 2.044
H17 -0.002 1.554 -0.606
H18 0.245 3.955 1.547

Relaxed positions:
C1 -0.359 -1.342 -2.894
O2 -0.177 -0.473 -1.770
C3 -0.104 -1.107 -0.593
O4 -0.173 -2.306 -0.480
C5 0.066 -0.191 0.581
C6 0.193 -0.898 1.889
C7 0.081 1.134 0.367
C8 0.229 2.169 1.412
O9 0.410 2.013 2.594
O10 0.137 3.398 0.857
H11 -1.300 -1.878 -2.804
H12 -0.365 -0.695 -3.763
H13 0.455 -2.059 -2.951
H14 1.115 -1.480 1.896
H15 0.200 -0.203 2.719
H16 -0.619 -1.615 1.995
H17 -0.026 1.509 -0.639
H18 0.237 4.026 1.583

Forces:
C1 -5.943 1.324 -1.482
O2 2.180 -1.370 -1.709
C3 -1.419 -0.815 2.900
O4 0.927 2.015 -0.434
C5 -0.037 3.582 -6.908
C6 -1.553 -1.701 8.009
C7 -0.236 -1.709 6.506
C8 -3.941 1.389 -21.618
O9 5.050 -4.402 20.807
O10 -7.293 -13.884 -16.812
H11 3.361 -0.159 -0.594
H12 1.208 -1.563 1.374
H13 -0.471 1.335 0.388
H14 -0.658 0.226 -0.567
H15 -0.026 -1.659 -1.817
H16 2.407 1.312 -0.816
H17 -0.321 0.912 -3.278
H18 6.763 15.164 16.049

Work:
C1 0.528
O2 0.178
C3 0.048
O4 0.096
C5 0.195
C6 0.404
C7 0.227
C8 0.966
O9 0.912
O10 1.399
H11 0.163
H12 0.008
H13 0.130
H14 0.017
H15 0.029
H16 0.179
H17 0.037
H18 0.800

Sum of the work: 6.319 eV. Energy above the relaxed shape: 5.889 eV

O=C(/C=C\[C@@H](O)B(O)O)CF

Positions:
O1 0.284 -1.380 1.089
C2 -0.767 -1.449 0.599
C3 -1.343 -0.315 -0.281
C4 -0.543 0.645 -0.868
C5 0.913 0.839 -0.703
O6 1.374 1.546 -1.944
B7 1.330 1.714 0.648
O8 1.260 1.123 1.736
O9 1.685 2.999 0.408
C10 -1.684 -2.625 0.758
F11 -2.854 -2.571 -0.011
H12 -2.302 -0.342 -0.470
H13 -1.058 1.356 -1.547
H14 1.400 -0.188 -0.666
H15 2.271 1.255 -2.199
H16 0.988 0.215 1.762
H17 1.658 3.185 -0.544
H18 -1.057 -3.561 0.415
H19 -1.862 -2.721 1.813

Relaxed positions:
O1 0.309 -1.374 1.093
C2 -0.783 -1.383 0.542
C3 -1.300 -0.297 -0.290
C4 -0.518 0.638 -0.857
C5 0.956 0.812 -0.742
O6 1.361 1.512 -1.940
B7 1.323 1.684 0.564
O8 1.287 1.164 1.805
O9 1.680 2.979 0.389
C10 -1.638 -2.617 0.741
F11 -2.811 -2.569 0.020
H12 -2.358 -0.307 -0.507
H13 -0.990 1.377 -1.494
H14 1.440 -0.167 -0.682
H15 2.288 1.319 -2.094
H16 1.033 0.233 1.775
H17 1.660 3.193 -0.548
H18 -1.063 -3.487 0.427
H19 -1.879 -2.708 1.800

Forces:
O1 4.319 -0.454 2.481
C2 -5.225 2.494 -3.910
C3 6.231 0.154 1.088
C4 -1.590 -0.749 0.377
C5 1.418 -0.427 -1.010
O6 0.157 -0.467 0.623
B7 -0.453 1.373 -6.691
O8 0.240 -1.204 5.996
O9 0.176 0.351 0.210
C10 1.371 -2.462 -1.382
F11 1.023 0.158 0.950
H12 -4.700 -0.091 -1.019
H13 0.501 -0.417 0.522
H14 -0.398 1.173 0.032
H15 -0.857 0.084 0.529
H16 -0.189 -0.678 -0.310
H17 0.002 -0.275 0.433
H18 -1.335 1.650 0.656
H19 -0.692 -0.215 0.427

Work:
O1 0.058
C2 0.236
C3 0.130
C4 -0.015
C5 0.056
O6 0.008
B7 0.262
O8 0.185
O9 -0.006
C10 0.033
F11 0.037
H12 0.149
H13 0.026
H14 0.004
H15 0.023
H16 -0.012
H17 -0.002
H18 0.069
H19 0.002

Sum of the work: 1.243 eV. Energy above the relaxed shape: 1.225 eV